Isomers of C10H11N3O4 (computed, isolated molecules, 298.15 K, from a machine-learned potential, ±0.7 kcal/mol)

isomer,relative enthalpy (kcal/mol)
CC(=O)Nc1cccc(NC(=O)C[N+](=O)[O-])c1,0.0
C#CN(c1cn(C(=O)O)c(O)c1C)N(C)C=O,21.1